## Bond strengths (calculated, isolated molecules, 298.15 K, ±3 kJ/mol)

### O=S(=O)(Nc1ccccn1)c1[nH]nc2ccccc12

bond,radicals formed,bond dissociation enthalpy (kJ/mol)
C-H,O=S(=O)(Nc1ccccn1)c1[nH]nc2[c]cccc12 + [H] (hydrogen atom),480
C-H,O=S(=O)(Nc1cc[c]cn1)c1[nH]nc2ccccc12 + [H] (hydrogen atom),479
C-H,O=S(=O)(Nc1[c]cccn1)c1[nH]nc2ccccc12 + [H] (hydrogen atom),477
C-H,O=S(=O)(Nc1ccccn1)c1[nH]nc2ccc[c]c12 + [H] (hydrogen atom),476
C-H,O=S(=O)(Nc1ccccn1)c1[nH]nc2cc[c]cc12 + [H] (hydrogen atom),473
C-H,O=S(=O)(Nc1ccccn1)c1[nH]nc2c[c]ccc12 + [H] (hydrogen atom),472
C-H,O=S(=O)(Nc1c[c]ccn1)c1[nH]nc2ccccc12 + [H] (hydrogen atom),472
C-H,O=S(=O)(Nc1ccc[c]n1)c1[nH]nc2ccccc12 + [H] (hydrogen atom),454
C-N,[NH]S(=O)(=O)c1[nH]nc2ccccc12 + [c]1ccccn1,440
N-H,O=S(=O)([N]c1ccccn1)c1[nH]nc2ccccc12 + [H] (hydrogen atom),409
N-H,O=S(=O)(Nc1ccccn1)C1=c2ccccc2=N[N]1 + [H] (hydrogen atom),406
C-S,O=[S](=O)Nc1ccccn1 + [c]1[nH]nc2ccccc12,384
N-S,O=[S](=O)c1[nH]nc2ccccc12 + [NH]c1ccccn1,276

### O=S(=O)(Nc1cccnn1)C1CCCC1

bond,radicals formed,bond dissociation enthalpy (kJ/mol)
C-H,O=S(=O)(Nc1[c]ccnn1)C1CCCC1 + [H] (hydrogen atom),473
C-H,O=S(=O)(Nc1c[c]cnn1)C1CCCC1 + [H] (hydrogen atom),469
C-H,O=S(=O)(Nc1cc[c]nn1)C1CCCC1 + [H] (hydrogen atom),460
C-N,[NH]S(=O)(=O)C1CCCC1 + [c]1cccnn1,437
N-H,O=S(=O)([N]c1cccnn1)C1CCCC1 + [H] (hydrogen atom),416
C-H,O=S(=O)(Nc1cccnn1)C1C[CH]CC1 + [H] (hydrogen atom),407
C-H,O=S(=O)(Nc1cccnn1)C1[CH]CCC1 + [H] (hydrogen atom),406
C-H,O=S(=O)(Nc1cccnn1)[C]1CCCC1 + [H] (hydrogen atom),399
C-S,O=[S](=O)Nc1cccnn1 + [CH]1CCCC1,312
N-S,O=[S](=O)C1CCCC1 + [NH]c1cccnn1,277

### O=S(=O)(Nc1ccnnc1)C1CCCS1

bond,radicals formed,bond dissociation enthalpy (kJ/mol)
C-H,O=S(=O)(Nc1[c]cnnc1)C1CCCS1 + [H] (hydrogen atom),474
C-H,O=S(=O)(Nc1c[c]nnc1)C1CCCS1 + [H] (hydrogen atom),457
C-H,O=S(=O)(Nc1[c]nncc1)C1CCCS1 + [H] (hydrogen atom),452
C-N,[NH]S(=O)(=O)C1CCCS1 + [c]1ccnnc1,435
C-H,O=S(=O)(Nc1ccnnc1)C1C[CH]CS1 + [H] (hydrogen atom),411
N-H,O=S(=O)([N]c1ccnnc1)C1CCCS1 + [H] (hydrogen atom),408
C-H,O=S(=O)(Nc1ccnnc1)C1[CH]CCS1 + [H] (hydrogen atom),406
C-H,O=S(=O)(Nc1ccnnc1)C1CC[CH]S1 + [H] (hydrogen atom),399
C-H,O=S(=O)(Nc1ccnnc1)[C]1CCCS1 + [H] (hydrogen atom),376
C-S,O=[S](=O)Nc1ccnnc1 + [CH]1CCCS1,288
N-S,O=[S](=O)C1CCCS1 + [NH]c1ccnnc1,272

### O=S(=O)(Nc1ccnnc1)c1nnns1

bond,radicals formed,bond dissociation enthalpy (kJ/mol)
C-H,O=S(=O)(Nc1[c]cnnc1)c1nnns1 + [H] (hydrogen atom),474
C-H,O=S(=O)(Nc1c[c]nnc1)c1nnns1 + [H] (hydrogen atom),459
C-H,O=S(=O)(Nc1[c]nncc1)c1nnns1 + [H] (hydrogen atom),454
C-N,[NH]S(=O)(=O)c1nnns1 + [c]1ccnnc1,438
N-H,O=S(=O)([N]c1ccnnc1)c1nnns1 + [H] (hydrogen atom),412
C-S,O=[S](=O)Nc1ccnnc1 + [c]1nnns1,337
N-S,O=[S](=O)c1nnns1 + [NH]c1ccnnc1,282

### O=S(=O)(Nc1ccsc1)c1ccc(CCO)cc1

bond,radicals formed,bond dissociation enthalpy (kJ/mol)
C-H,O=S(=O)(Nc1[c]scc1)c1ccc(CCO)cc1 + [H] (hydrogen atom),498
C-H,O=S(=O)(Nc1c[c]sc1)c1ccc(CCO)cc1 + [H] (hydrogen atom),493
C-H,O=S(=O)(Nc1[c]csc1)c1ccc(CCO)cc1 + [H] (hydrogen atom),487
C-H,O=S(=O)(Nc1ccsc1)c1[c]cc(CCO)cc1 + [H] (hydrogen atom),478
C-H,O=S(=O)(Nc1ccsc1)c1c[c]c(CCO)cc1 + [H] (hydrogen atom),475
C-N,[NH]S(=O)(=O)c1ccc(CCO)cc1 + [c]1ccsc1,455
O-H,[O]CCc1ccc(S(=O)(=O)Nc2ccsc2)cc1 + [H] (hydrogen atom),443
C-C,O=S(=O)(Nc1ccsc1)c1cc[c]cc1 + [CH2]CO,439
C-O,[CH2]Cc1ccc(S(=O)(=O)Nc2ccsc2)cc1 + [OH] (hydroxyl radical),400
C-H,O=S(=O)(Nc1ccsc1)c1ccc(C[CH]O)cc1 + [H] (hydrogen atom),399
C-H,O=S(=O)(Nc1ccsc1)c1ccc([CH]CO)cc1 + [H] (hydrogen atom),376
N-H,O=S(=O)([N]c1ccsc1)c1ccc(CCO)cc1 + [H] (hydrogen atom),375
C-S,O=[S](=O)Nc1ccsc1 + OCCc1cc[c]cc1,361
C-C,[CH2]c1ccc(S(=O)(=O)Nc2ccsc2)cc1 + [CH2]O,316
N-S,O=[S](=O)c1ccc(CCO)cc1 + [NH]c1ccsc1,255

### O=S(=O)(Nc1cn(CC2CCCC2)nn1)C1CCOC1

bond,radicals formed,bond dissociation enthalpy (kJ/mol)
C-H,O=S(=O)(Nc1[c]n(CC2CCCC2)nn1)C1CCOC1 + [H] (hydrogen atom),513
C-N,[NH]S(=O)(=O)C1CCOC1 + [c]1cn(CC2CCCC2)nn1,469
C-H,O=S(=O)(Nc1cn(CC2CCCC2)nn1)C1[CH]COC1 + [H] (hydrogen atom),414
C-H,O=S(=O)(Nc1cn(CC2C[CH]CC2)nn1)C1CCOC1 + [H] (hydrogen atom),405
C-H,O=S(=O)(Nc1cn(CC2CCCC2)nn1)[C]1CCOC1 + [H] (hydrogen atom),402
C-H,O=S(=O)(Nc1cn(C[C]2CCCC2)nn1)C1CCOC1 + [H] (hydrogen atom),400
C-H,O=S(=O)(Nc1cn(CC2[CH]CCC2)nn1)C1CCOC1 + [H] (hydrogen atom),398
C-H,O=S(=O)(Nc1cn([CH]C2CCCC2)nn1)C1CCOC1 + [H] (hydrogen atom),397
C-H,O=S(=O)(Nc1cn(CC2CCCC2)nn1)C1C[CH]OC1 + [H] (hydrogen atom),396
C-H,O=S(=O)(Nc1cn(CC2CCCC2)nn1)C1[CH]OCC1 + [H] (hydrogen atom),381
N-H,O=S(=O)([N]c1cn(CC2CCCC2)nn1)C1CCOC1 + [H] (hydrogen atom),378
C-N,O=S(=O)(NC1=C[N]N=N1)C1CCOC1 + [CH2]C1CCCC1,376
C-C,[CH2]n1cc(NS(=O)(=O)C2CCOC2)nn1 + [CH]1CCCC1,350
C-S,O=[S](=O)Nc1cn(CC2CCCC2)nn1 + [CH]1CCOC1,307
N-S,O=[S](=O)C1CCOC1 + [NH]c1cn(CC2CCCC2)nn1,264

### O=S(=O)(Nc1cnccn1)c1cccc(Sc2cnnc(Br)c2)c1

bond,radicals formed,bond dissociation enthalpy (kJ/mol)
C-H,O=S(=O)(Nc1cnccn1)c1[c]ccc(Sc2cnnc(Br)c2)c1 + [H] (hydrogen atom),484
C-H,O=S(=O)(Nc1cnccn1)c1[c]c(Sc2cnnc(Br)c2)ccc1 + [H] (hydrogen atom),482
C-H,O=S(=O)(Nc1cnccn1)c1cc[c]c(Sc2cnnc(Br)c2)c1 + [H] (hydrogen atom),478
C-H,O=S(=O)(Nc1cnccn1)c1c[c]cc(Sc2cnnc(Br)c2)c1 + [H] (hydrogen atom),476
C-H,O=S(=O)(Nc1cnccn1)c1cccc(Sc2[c]c(Br)nnc2)c1 + [H] (hydrogen atom),474
C-H,O=S(=O)(Nc1cnc[c]n1)c1cccc(Sc2cnnc(Br)c2)c1 + [H] (hydrogen atom),460
C-H,O=S(=O)(Nc1cn[c]cn1)c1cccc(Sc2cnnc(Br)c2)c1 + [H] (hydrogen atom),457
C-H,O=S(=O)(Nc1cnccn1)c1cccc(Sc2[c]nnc(Br)c2)c1 + [H] (hydrogen atom),454
C-H,O=S(=O)(Nc1[c]nccn1)c1cccc(Sc2cnnc(Br)c2)c1 + [H] (hydrogen atom),453
C-N,[NH]S(=O)(=O)c1cccc(Sc2cnnc(Br)c2)c1 + [c]1cnccn1,443
N-H,O=S(=O)([N]c1cnccn1)c1cccc(Sc2cnnc(Br)c2)c1 + [H] (hydrogen atom),410
C-S,O=[S](=O)Nc1cnccn1 + Brc1cc(Sc2c[c]ccc2)cnn1,365
C-S,O=S(=O)(Nc1cnccn1)c1c[c]ccc1 + [S]c1cnnc(Br)c1,362
C-S,O=S(=O)(Nc1cnccn1)c1cccc([S])c1 + Brc1c[c]cnn1,346
C-Br,O=S(=O)(Nc1cnccn1)c1cccc(Sc2c[c]nnc2)c1 + [Br] (bromine atom),325
N-S,O=[S](=O)c1cccc(Sc2cnnc(Br)c2)c1 + [NH]c1cnccn1,279

### O=S(=O)(Nc1cnco1)c1cnc[nH]1

bond,radicals formed,bond dissociation enthalpy (kJ/mol)
C-H,O=S(=O)(Nc1[c]nco1)c1cnc[nH]1 + [H] (hydrogen atom),504
C-H,O=S(=O)(Nc1cn[c]o1)c1cnc[nH]1 + [H] (hydrogen atom),496
C-H,O=S(=O)(Nc1cnco1)c1[c]nc[nH]1 + [H] (hydrogen atom),496
C-H,O=S(=O)(Nc1cnco1)c1cn[c][nH]1 + [H] (hydrogen atom),493
C-N,[NH]S(=O)(=O)c1cnc[nH]1 + [c]1cnco1,468
N-H,O=S(=O)(Nc1cnco1)C1=CN=C[N]1 + [H] (hydrogen atom),423
C-S,O=[S](=O)Nc1cnco1 + [c]1cnc[nH]1,385
N-H,O=S(=O)([N]c1cnco1)c1cnc[nH]1 + [H] (hydrogen atom),351
N-S,O=[S](=O)c1cnc[nH]1 + [NH]c1cnco1,216